Computed acidities (gas phase, 298.15 K, from a machine-learned potential, ±0.5 kcal/mol)

O=C(OCS)C(O)O:

ion formed        atom  deprotonation enthalpy (kcal/mol)
O=C(OC[S-])C(O)O  S     335.2
O=C(OCS)C([O-])O  O     352.1
O=C(OCS)[C-](O)O  C     367.7

C#CCN=CCN(C)C:

ion formed        atom  deprotonation enthalpy (kcal/mol)
[C-]#CCN=CCN(C)C  C     375.9

O=CC(O)C(=O)OCO:

ion formed          atom  deprotonation enthalpy (kcal/mol)
O=C[C-](O)C(=O)OCO  C     330.1
O=CC([O-])C(=O)OCO  O     353.9

COC(N)(C#N)CCF:

ion formed          atom  deprotonation enthalpy (kcal/mol)
COC([NH-])(C#N)CCF  N     361.8

NCCSCC1CC1:

ion formed      atom  deprotonation enthalpy (kcal/mol)
[NH-]CCSCC1CC1  N     390.3

C1CNC2CCC2CN1:

ion formed        atom  deprotonation enthalpy (kcal/mol)
C1CNCC2CCC2[N-]1  N     384.4
C1CNC2CCC2C[N-]1  N     386.5

N#CCS(=O)(=O)NCN:

ion formed            atom  deprotonation enthalpy (kcal/mol)
N#CCS(=O)(=O)[N-]CN   N     332.2
N#C[CH-]S(=O)(=O)NCN  C     339.5

OCCC1CCCN1:

ion formed     atom  deprotonation enthalpy (kcal/mol)
[O-]CCC1CCCN1  O     370.6
OCCC1CCC[N-]1  N     375.0